Calculated enthalpies of homolysis (gas phase, 298.15 K, ±0.5 kcal/mol)

C#CC1CCCC1C(C)C:

bond,radicals formed,enthalpy of homolysis (kcal/mol)
C-C,[C]#C + CC(C)C1[CH]CCC1,122.5
C-C,C#CC1[CH]CCC1 + C[CH]C,86.0
C-C,C#CC1CCCC1[CH]C + [CH3],87.9
C-H,[C]#CC1CCCC1C(C)C + [H],132.9
C-H,C#C[C]1CCCC1C(C)C + [H],85.1
C-H,C#CC1[CH]CCC1C(C)C + [H],97.9
C-H,C#CC1C[CH]CC1C(C)C + [H],96.6
C-H,C#CC1CC[CH]C1C(C)C + [H],97.6
C-H,C#CC1CCC[C]1C(C)C + [H],96.2
C-H,C#CC1CCCC1[C](C)C + [H],96.9
C-H,C#CC1CCCC1C([CH2])C + [H],101.7

C#CC1CCCC1C1CC1:

bond,radicals formed,enthalpy of homolysis (kcal/mol)
C-C,[C]#C + [CH]1CCCC1C1CC1,122.1
C-C,C#CC1[CH]CCC1 + [CH]1CC1,96.8
C-H,[C]#CC1CCCC1C1CC1 + [H],132.8
C-H,C#C[C]1CCCC1C1CC1 + [H],85.2
C-H,C#CC1[CH]CCC1C1CC1 + [H],98.2
C-H,C#CC1C[CH]CC1C1CC1 + [H],96.6
C-H,C#CC1CC[CH]C1C1CC1 + [H],96.3
C-H,C#CC1CCC[C]1C1CC1 + [H],94.1
C-H,C#CC1CCCC1[C]1CC1 + [H],106.3
C-H,C#CC1CCCC1C1[CH]C1 + [H],108.7

C#CC1CCCC1CN:

bond,radicals formed,enthalpy of homolysis (kcal/mol)
C-C,[C]#C + NCC1[CH]CCC1,122.7
C-C,C#CC1[CH]CCC1 + [CH2]N,80.9
C-N,C#CC1CCCC1[CH2] + [NH2],85.8
C-H,[C]#CC1CCCC1CN + [H],132.6
C-H,C#C[C]1CCCC1CN + [H],84.3
C-H,C#CC1[CH]CCC1CN + [H],97.8
C-H,C#CC1C[CH]CC1CN + [H],96.7
C-H,C#CC1CC[CH]C1CN + [H],96.3
C-H,C#CC1CCC[C]1CN + [H],96.3
C-H,C#CC1CCCC1[CH]N + [H],92.6
N-H,C#CC1CCCC1C[NH] + [H],99.0

C#CC1CCCC1CO:

bond,radicals formed,enthalpy of homolysis (kcal/mol)
C-C,[C]#C + OCC1[CH]CCC1,123.3
C-C,C#CC1[CH]CCC1 + [CH2]O,85.9
C-O,C#CC1CCCC1[CH2] + [OH],95.1
C-H,[C]#CC1CCCC1CO + [H],132.8
C-H,C#C[C]1CCCC1CO + [H],84.6
C-H,C#CC1[CH]CCC1CO + [H],98.6
C-H,C#CC1C[CH]CC1CO + [H],97.4
C-H,C#CC1CC[CH]C1CO + [H],97.3
C-H,C#CC1CCC[C]1CO + [H],96.0
C-H,C#CC1CCCC1[CH]O + [H],94.3
O-H,C#CC1CCCC1C[O] + [H],105.2

C#CC1CCCC1Cc1ccccc1:

bond,radicals formed,enthalpy of homolysis (kcal/mol)
C-C,[C]#C + [CH]1CCCC1Cc1ccccc1,123.4
C-C,C#CC1[CH]CCC1 + [CH2]c1ccccc1,76.7
C-C,C#CC1CCCC1[CH2] + [c]1ccccc1,103.6
C-H,[C]#CC1CCCC1Cc1ccccc1 + [H],132.8
C-H,C#C[C]1CCCC1Cc1ccccc1 + [H],84.9
C-H,C#CC1[CH]CCC1Cc1ccccc1 + [H],97.5
C-H,C#CC1C[CH]CC1Cc1ccccc1 + [H],96.7
C-H,C#CC1CC[CH]C1Cc1ccccc1 + [H],96.7
C-H,C#CC1CCC[C]1Cc1ccccc1 + [H],95.6
C-H,C#CC1CCCC1[CH]c1ccccc1 + [H],89.7
C-H,C#CC1CCCC1Cc1[c]cccc1 + [H],112.5
C-H,C#CC1CCCC1Cc1c[c]ccc1 + [H],112.5
C-H,C#CC1CCCC1Cc1cc[c]cc1 + [H],112.8

C#CC1CCCC1N(C)C:

bond,radicals formed,enthalpy of homolysis (kcal/mol)
C-C,[C]#C + CN(C)C1[CH]CCC1,123.1
C-N,C#CC1[CH]CCC1 + C[N]C,78.1
C-N,C#CC1CCCC1[N]C + [CH3],77.6
C-H,[C]#CC1CCCC1N(C)C + [H],133.0
C-H,C#C[C]1CCCC1N(C)C + [H],86.4
C-H,C#CC1[CH]CCC1N(C)C + [H],97.8
C-H,C#CC1C[CH]CC1N(C)C + [H],97.2
C-H,C#CC1CC[CH]C1N(C)C + [H],98.0
C-H,C#CC1CCC[C]1N(C)C + [H],90.6
C-H,C#CC1CCCC1N([CH2])C + [H],92.7